## Calculated bonds broken and formed (gas phase, 298.15 K, bond dissociation enthalpies in kJ/mol, ±2 kJ/mol)

CC(=O)OCN=CCCO + F (hydrogen fluoride) -> OCCC=NCF + CC(=O)O (acetic acid): ΔH 4 kJ/mol
  broken: C-O in CC(=O)OCN=CCCO 330, F-H in F (hydrogen fluoride) 570
  formed: C-F in OCCC=NCF 439, O-H in CC(=O)O (acetic acid) 457

CNC(=O)C(N)C#N + S (hydrogen sulfide) -> CNC(=O)C(N)S + C#N (hydrogen cyanide): ΔH 21 kJ/mol
  broken: C-C in CNC(=O)C(N)C#N 416, S-H in S (hydrogen sulfide) 380
  formed: C-S in CNC(=O)C(N)S 247, C-H in C#N (hydrogen cyanide) 528

COC(=O)C1CCCC(c2ccccc2)O1 + CCl (chloromethane) -> COC(=O)C1CCCC(C)O1 + Clc1ccccc1 (chlorobenzene): ΔH -6 kJ/mol
  broken: C-C in COC(=O)C1CCCC(c2ccccc2)O1 422, C-Cl in CCl (chloromethane) 350
  formed: C-C in COC(=O)C1CCCC(C)O1 373, C-Cl in Clc1ccccc1 (chlorobenzene) 405

C=COCC=CSC + F (hydrogen fluoride) -> CSC=CCF + C=CO (vinyl alcohol): ΔH 19 kJ/mol
  broken: C-O in C=COCC=CSC 200, F-H in F (hydrogen fluoride) 570
  formed: C-F in CSC=CCF 393, O-H in C=CO (vinyl alcohol) 358